Isomers, calculated (isolated molecules, 298.15 K, from a machine-learned potential, ±1.1 kJ/mol):

C6H10O4S:

isomer: enthalpy above the lowest of these (kJ/mol)
C[S@](=O)CC(=O)OC[C@H]1CO1: 0
C[S@](=O)CC(=O)OC[C@@H]1CO1: 1

C11H8F4N2O3:

C#C[C@H]1[C@H](F)O[C@@H](C#COCCOC(F)(F)F)N1C#N: 0
C#C[C@H]1[C@H](F)O[C@H](C#COCCOC(F)(F)F)N1C#N: 4
C#C[C@H]1[C@@H](F)O[C@H](C#COCCOC(F)(F)F)N1C#N: 16
C#C[C@H]1[C@@H](F)O[C@@H](C#COCCOC(F)(F)F)N1C#N: 20